## Calculated tautomeric equilibria (isolated molecules, 298.15 K, ±0.4 kcal/mol)

| tautomer A | tautomer B | ΔH (A to B) (kcal/mol) | ΔG (A to B) (kcal/mol) |
| --- | --- | --- | --- |
| NCCNC(=O)OCO | NCCN=C(O)OCO | 20.2 | 20.7 |